Bond dissociation enthalpies, computed (gas phase, 298.15 K, ±0.02 eV):

**O=[N+]([O-])c1ccoc1**

{"bond": "C-H", "radicals_formed": "O=[N+]([O-])c1[c]coc1 + [H]", "bond_dissociation_enthalpy_ev": 5.322}
{"bond": "C-H", "radicals_formed": "O=[N+]([O-])c1[c]occ1 + [H]", "bond_dissociation_enthalpy_ev": 5.311}
{"bond": "C-H", "radicals_formed": "O=[N+]([O-])c1c[c]oc1 + [H]", "bond_dissociation_enthalpy_ev": 5.244}
{"bond": "C-N", "radicals_formed": "O=[N+][O-] + [c]1ccoc1", "bond_dissociation_enthalpy_ev": 3.357}

**O=[N+]([O-])c1cocc1-c1ccccc1**

{"bond": "C-C", "radicals_formed": "O=[N+]([O-])c1[c]coc1 + [c]1ccccc1", "bond_dissociation_enthalpy_ev": 5.430}
{"bond": "C-H", "radicals_formed": "O=[N+]([O-])c1[c]occ1-c1ccccc1 + [H]", "bond_dissociation_enthalpy_ev": 5.289}
{"bond": "C-H", "radicals_formed": "O=[N+]([O-])c1co[c]c1-c1ccccc1 + [H]", "bond_dissociation_enthalpy_ev": 5.249}
{"bond": "C-H", "radicals_formed": "O=[N+]([O-])c1cocc1-c1cc[c]cc1 + [H]", "bond_dissociation_enthalpy_ev": 4.902}
{"bond": "C-H", "radicals_formed": "O=[N+]([O-])c1cocc1-c1[c]cccc1 + [H]", "bond_dissociation_enthalpy_ev": 4.900}
{"bond": "C-H", "radicals_formed": "O=[N+]([O-])c1cocc1-c1c[c]ccc1 + [H]", "bond_dissociation_enthalpy_ev": 4.896}
{"bond": "C-N", "radicals_formed": "O=[N+][O-] + [c]1cocc1-c1ccccc1", "bond_dissociation_enthalpy_ev": 3.242}